Effects of one substituent, calculated (isolated molecules, 298.15 K, ±2 kJ/mol)

**Bond dissociation enthalpy**

| substituent | molecule | product | bond dissociation enthalpy (kJ/mol) |
| --- | --- | --- | --- |
| methyl | C#CC(N)C(=O)NCC | C#CC(N)C(=O)[N]CC + [H] | 453 |
| isopropyl | C#CC(N)C(=O)NCC(C)C | C#CC(N)C(=O)[N]CC(C)C + [H] | 453 |
| methylthio | C#CC(N)C(=O)NCSC | C#CC(N)C(=O)[N]CSC + [H] | 458 |
| carbamoyl | C#CC(N)C(=O)NCC(N)=O | C#CC(N)C(=O)[N]CC(N)=O + [H] | 458 |
| mercapto | C#CC(N)C(=O)NCS | C#CC(N)C(=O)[N]CS + [H] | 461 |
| methoxymethyl | C#CC(N)C(=O)NCCOC | C#CC(N)C(=O)[N]CCOC + [H] | 462 |
| fluoro | C#CC(N)C(=O)NCF | C#CC(N)C(=O)[N]CF + [H] | 462 |
| formyl | C#CC(N)C(=O)NCC=O | C#CC(N)C(=O)[N]CC=O + [H] | 464 |
| benzyl | C#CC(N)C(=O)NCCc1ccccc1 | C#CC(N)C(=O)[N]CCc1ccccc1 + [H] | 466 |
| bromo | C#CC(N)C(=O)NCBr | C#CC(N)C(=O)[N]CBr + [H] | 468 |
| carboxy | C#CC(N)C(=O)NCC(=O)O | C#CC(N)C(=O)[N]CC(=O)O + [H] | 472 |
| nitro | C#CC(N)C(=O)NC[N+](=O)[O-] | C#CC(N)C(=O)[N]C[N+](=O)[O-] + [H] | 473 |

**Deprotonation enthalpy**

| substituent | molecule | product | deprotonation enthalpy (kJ/mol) |
| --- | --- | --- | --- |
| cyano | COCCC(O)(C#N)OC | COCCC([O-])(C#N)OC | 1445 |
| 4-cyanophenyl | COCCC(O)(OC)c1ccc(C#N)cc1 | COCCC([O-])(OC)c1ccc(C#N)cc1 | 1464 |
| acetamido | COCCC(O)(NC(C)=O)OC | COCCC([O-])(NC(C)=O)OC | 1475 |
| 4-chlorophenyl | COCCC(O)(OC)c1ccc(Cl)cc1 | COCCC([O-])(OC)c1ccc(Cl)cc1 | 1477 |
| 2-oxopropyl | COCCC(O)(CC(C)=O)OC | COCCC([O-])(CC(C)=O)OC | 1478 |
| 4-fluorophenyl | COCCC(O)(OC)c1ccc(F)cc1 | COCCC([O-])(OC)c1ccc(F)cc1 | 1489 |
| chloromethyl | COCCC(O)(CCl)OC | COCCC([O-])(CCl)OC | 1495 |
| dimethylamino | COCCC(O)(OC)N(C)C | COCCC([O-])(OC)N(C)C | 1501 |
| 4-methoxyphenyl | COCCC(O)(OC)c1ccc(OC)cc1 | COCCC([O-])(OC)c1ccc(OC)cc1 | 1501 |
| H | COCCC(O)OC | COCCC([O-])OC | 1527 |